## Computed proton affinities (gas phase, 298.15 K, machine-learned potential, ±3 kJ/mol)

### O=C(Nc1cncnn1)NC1OCC2NCCCC21

ion formed: atom, proton affinity (kJ/mol)
O=C(Nc1cncnn1)NC1OCC2[NH2+]CCCC21: N, 965
O=C(Nc1cncn[nH+]1)NC1OCC2NCCCC21: N, 953
[OH+]=C(Nc1cncnn1)NC1OCC2NCCCC21: O, 950
O=C(Nc1cnc[nH+]n1)NC1OCC2NCCCC21: N, 922
O=C(Nc1c[nH+]cnn1)NC1OCC2NCCCC21: N, 892

### CC(=O)NCC=Cc1cccc(S(C)(=O)=O)c1

CC(=[OH+])NCC=Cc1cccc(S(C)(=O)=O)c1: O, 940

### NCc1cscc1Cl

[NH3+]Cc1cscc1Cl: N, 922

### Cc1ccc(C=CN(C)CC(F)(F)F)cc1

Cc1ccc(C=C[NH+](C)CC(F)(F)F)cc1: N, 896

### Clc1ccc(C2CCCO2)cc1

Clc1ccc(C2CCC[OH+]2)cc1: O, 846